Geometry and vibrations, calculated (isolated molecules, Å, at the energy minimum)

**CC(=O)O[C@H](CCC#N)C(F)F, C7H9F2NO2**

21
CC(=O)O[C@H](CCC#N)C(F)F
N 1.0989 -1.9732 -1.8598
C -0.6875 0.5362 0.7177
C -1.2615 -0.9851 -1.2999
C 0.0603 -1.5271 -1.6177
F -2.5520 1.9257 0.9276
C 2.9077 -0.0335 0.2453
C -1.4427 -0.6792 0.1919
H 3.6443 -0.5071 0.8841
H -0.7294 2.7090 0.7095
O 0.6479 0.6196 0.2220
H 2.8814 -0.5343 -0.7214
H -2.5027 -0.5138 0.3845
O 1.2612 -0.8534 1.8057
H 3.1512 1.0133 0.0830
H -1.4281 -0.1019 -1.9112
H -0.6621 0.4832 1.8065
F -1.4928 1.9974 -0.9786
C 1.5577 -0.1613 0.8701
C -1.3204 1.8642 0.3615
H -1.9951 -1.7339 -1.5967
H -1.1362 -1.5447 0.7760

Vibrational wavenumbers, cm⁻¹: 35, 64, 67, 99, 122, 130, 165, 179, 256, 263, 277, 335, 365, 422, 505, 540, 590, 604, 663, 735, 824, 847, 915, 951, 997, 1017, 1031, 1077, 1086, 1125, 1148, 1185, 1235, 1257, 1273, 1343, 1372, 1382, 1402, 1414, 1418, 1446, 1481, 1483, 1489, 1493, 1812, 2298, 3065, 3072, 3079, 3085, 3117, 3124, 3142, 3145, 3182
Zero-point energy: 420 kJ/mol
Entropy at 298.15 K (vibrations below 60 cm^-1 counted as 60): 468.1 J/(mol K)
Rotational constants (GHz): 1.272, 0.712, 0.574

**C=CCCC(=S)OC[N+](=O)[O-], C6H9NO3S**

20
C=CCCC(=S)OC[N+](=O)[O-]
C -0.0484 1.1574 1.1670
S 2.3367 0.6790 -0.1790
C -2.0358 1.9603 -1.6489
H -0.6954 0.3570 -1.5627
O 0.4223 -1.9946 -1.2523
O 2.1261 -3.3338 -1.0734
H -1.6552 -0.2007 0.7132
H 2.6951 -1.7280 0.7562
H 0.2419 2.1831 0.9588
O 0.7919 -1.0119 1.1424
H 1.4581 -2.8866 1.3831
N 1.3647 -2.4784 -0.6598
H -1.9709 2.0689 -2.7216
C -1.3410 1.0249 -1.0040
C 1.0510 0.2525 0.7092
H -2.1521 1.4776 0.9103
C -1.3874 0.8309 0.4796
C 1.6510 -2.0248 0.7551
H -0.1610 1.0281 2.2453
H -2.6916 2.6391 -1.1185

Vibrational wavenumbers, cm⁻¹: 32, 46, 54, 68, 97, 116, 188, 304, 317, 347, 356, 429, 448, 563, 596, 620, 677, 716, 739, 839, 910, 917, 940, 989, 1016, 1028, 1088, 1109, 1150, 1176, 1232, 1259, 1282, 1309, 1327, 1362, 1375, 1387, 1416, 1461, 1469, 1483, 1492, 1640, 1696, 3047, 3054, 3098, 3114, 3140, 3141, 3166, 3195, 3236
Zero-point energy: 402 kJ/mol
Entropy at 298.15 K (vibrations below 60 cm^-1 counted as 60): 456.5 J/(mol K)
Rotational constants (GHz): 1.383, 0.635, 0.556

**COC(=O)[C@H](N)O, C3H7NO3**

14
COC(=O)[C@H](N)O
H 0.4978 0.3543 2.9148
H -1.1246 2.0184 0.7180
H -0.8610 -0.1931 2.1937
H 1.0671 -1.8811 -2.4262
H -0.5714 -2.0047 -1.7260
C 0.3688 0.8340 0.9580
C 0.2212 -1.3293 -2.0350
H -0.1655 -0.6350 -2.7755
N 0.1338 -0.0554 2.0658
O 0.7244 -0.6102 -0.8997
C -0.1764 0.1409 -0.2804
O -0.2272 2.1058 1.0599
O -1.3268 0.2661 -0.6271
H 1.4397 0.9894 0.8596

Vibrational wavenumbers, cm⁻¹: 42, 130, 155, 222, 285, 326, 345, 391, 448, 539, 716, 788, 856, 892, 1013, 1092, 1129, 1185, 1189, 1219, 1253, 1329, 1412, 1468, 1498, 1504, 1507, 1665, 1789, 3071, 3127, 3155, 3189, 3508, 3600, 3770
Zero-point energy: 298 kJ/mol
Entropy at 298.15 K (vibrations below 60 cm^-1 counted as 60): 363.9 J/(mol K)
Rotational constants (GHz): 5.160, 1.774, 1.573

**CP(C)c1cccnc1OC(=O)c1ccco1, C12H12NO3P**

29
CP(C)c1cccnc1OC(=O)c1ccco1
C -0.2352 1.2205 0.6033
H 1.6742 4.3754 1.3285
H 4.1412 -0.7358 -0.9086
H 3.9699 0.4274 0.4172
H 2.8709 2.4513 0.3096
C 3.5944 0.1424 -0.5664
H -3.1453 -4.0441 0.4270
O -1.8146 0.9353 -1.5085
C -1.7488 0.0421 -0.7114
C -3.1484 -3.1939 -0.2293
C -2.4973 -1.2087 -0.8195
N -0.8919 2.2133 1.1542
H -4.5125 -3.5519 -1.8857
C 1.8178 2.3728 0.5405
O -0.9607 0.0520 0.3965
C -3.8115 -2.9122 -1.3816
H 0.7697 -1.7077 1.1138
C -0.1951 3.3295 1.4013
P 1.8108 -0.2857 -0.5515
O -2.3419 -2.1696 0.1309
H -3.6787 -1.0346 -2.6287
C -3.3840 -1.6100 -1.7700
H 2.3177 -2.3651 0.5720
C 1.1532 3.4546 1.1107
H 2.2888 -1.0314 1.7467
C 1.7991 -1.4538 0.8691
H -0.7482 4.1442 1.8479
C 1.1220 1.1976 0.2685
H 3.7844 0.9462 -1.2765

Vibrational wavenumbers, cm⁻¹: 23, 30, 52, 71, 74, 108, 147, 168, 194, 205, 232, 245, 265, 275, 306, 336, 405, 468, 480, 513, 551, 604, 614, 625, 678, 702, 730, 750, 757, 768, 806, 833, 850, 855, 883, 886, 900, 902, 923, 948, 963, 971, 998, 1030, 1067, 1091, 1106, 1132, 1156, 1197, 1238, 1259, 1270, 1304, 1315, 1328, 1331, 1426, 1440, 1468, 1472, 1479, 1480, 1487, 1522, 1606, 1624, 1629, 1804, 3027, 3031, 3116, 3118, 3126, 3140, 3186, 3196, 3212, 3266, 3279, 3292
Zero-point energy: 576 kJ/mol
Entropy at 298.15 K (vibrations below 60 cm^-1 counted as 60): 537.1 J/(mol K)
Rotational constants (GHz): 0.732, 0.289, 0.234

**OCCC(c1ccccc1)c1ccccc1, C15H16O**

32
OCCC(c1ccccc1)c1ccccc1
H -4.6923 -1.0940 -1.9763
C 0.2361 -0.8472 1.8112
C 2.7372 1.6803 -1.2230
H 2.5757 -0.4518 -1.0006
H -4.4975 -0.6280 0.4462
C 2.1397 2.9106 -0.9805
H 0.4326 3.9140 -0.1481
H 2.1666 0.0529 2.0976
H 3.6926 1.6310 -1.7270
H -0.2799 -1.7596 2.1167
H 1.6130 -0.9544 3.4485
H -0.4221 -1.2377 -2.2648
C 0.2013 -0.7328 0.2845
C -1.1919 -0.8484 -0.3022
H 2.6276 3.8235 -1.2916
H -0.2859 -0.0023 2.2664
H 0.7893 -1.5634 -0.1094
C 2.1061 0.5066 -0.8195
C -2.5644 -1.1985 -2.2709
C -3.7190 -1.0235 -1.5118
C -2.3534 -0.6773 0.4471
H -2.6376 -1.4039 -3.3298
H -2.2933 -0.4819 1.5087
H 3.2203 -1.9990 2.1119
C 1.6463 -0.8726 2.3590
C 0.8714 0.5457 -0.1764
O 2.3163 -1.9959 1.7956
C 0.9059 2.9604 -0.3369
H -0.6915 1.8324 0.5405
C -3.6084 -0.7634 -0.1535
C 0.2768 1.7870 0.0578
C -1.3177 -1.1089 -1.6696

Vibrational wavenumbers, cm⁻¹: 20, 36, 50, 60, 101, 144, 182, 219, 240, 253, 287, 326, 408, 410, 411, 473, 487, 543, 601, 624, 628, 641, 709, 713, 743, 764, 790, 857, 860, 863, 896, 923, 932, 946, 986, 988, 1003, 1004, 1018, 1019, 1048, 1051, 1073, 1075, 1099, 1105, 1116, 1171, 1172, 1185, 1199, 1205, 1222, 1228, 1248, 1293, 1303, 1326, 1342, 1350, 1360, 1380, 1397, 1456, 1480, 1484, 1489, 1527, 1531, 1533, 1630, 1633, 1650, 1654, 3013, 3035, 3055, 3064, 3090, 3167, 3168, 3172, 3180, 3184, 3189, 3193, 3197, 3205, 3207, 3860
Zero-point energy: 713 kJ/mol
Entropy at 298.15 K (vibrations below 60 cm^-1 counted as 60): 500.1 J/(mol K)
Rotational constants (GHz): 0.707, 0.397, 0.307

**C[S@](=O)/C=C/C=C/C=C/F, C7H9FOS**

19
C[S@](=O)/C=C/C=C/C=C/F
O 0.8576 -2.3235 2.3464
H 2.3417 -0.3796 -0.2898
H -0.3003 -0.5516 1.2694
H -1.2018 2.9465 -1.7986
C -0.1091 0.9163 -0.3360
S 2.0626 -1.9551 1.5698
C 2.3169 -3.2607 0.3578
C 1.5823 -0.7057 0.4109
C -1.3430 1.4419 -0.2148
H 2.6378 -4.1416 0.9079
F -3.5249 4.0161 -1.6327
H -3.7929 2.6718 -0.1486
H 3.0884 -2.9567 -0.3478
C -1.8408 2.5219 -1.0352
C -3.0684 3.0133 -0.8736
H -2.0087 1.0421 0.5429
H 0.5670 1.3067 -1.0892
H 1.3707 -3.4445 -0.1460
C 0.3648 -0.1575 0.5071

Vibrational wavenumbers, cm⁻¹: 43, 61, 91, 121, 155, 193, 226, 242, 269, 304, 340, 386, 423, 454, 534, 598, 692, 766, 782, 833, 884, 925, 950, 971, 976, 1022, 1114, 1128, 1154, 1175, 1206, 1252, 1304, 1325, 1329, 1330, 1359, 1453, 1472, 1623, 1675, 1706, 3044, 3148, 3151, 3152, 3158, 3160, 3172, 3187, 3213
Zero-point energy: 378 kJ/mol
Entropy at 298.15 K (vibrations below 60 cm^-1 counted as 60): 445.1 J/(mol K)
Rotational constants (GHz): 5.008, 0.282, 0.274